Electron affinities of radicals (computed, gas phase, 298.15 K, machine-learned potential, ±0.03 eV)

radical: anion; electron affinity (eV)
- [O]CNCN1CCCC(NO)C2CCSCC21C#Cc1ncsn1: [O-]CNCN1CCCC(NO)C2CCSCC21C#Cc1ncsn1; 2.369
- OCNCN1CCCC([N]O)C2CCSCC21C#Cc1ncsn1: OCNCN1CCCC([N-]O)C2CCSCC21C#Cc1ncsn1; 0.917
- [O]NC1CCCN(CNCO)C2(C#Cc3ncsn3)CSCCC12: [O-]NC1CCCN(CNCO)C2(C#Cc3ncsn3)CSCCC12; 0.892